Proton affinities (computed, isolated molecules, 298.15 K, machine-learned potential, ±2 kJ/mol)

**COC(=O)C=CCC(C)(C)C**

ion formed: atom, proton affinity (kJ/mol)
COC(=[OH+])C=CCC(C)(C)C: O, 857
C[OH+]C(=O)C=CCC(C)(C)C: O, 773

**Clc1cc(C2CC2)[nH]n1**

Clc1cc(C2CC2)[nH][nH+]1: N, 904

**Oc1nccc(Cc2ccccc2)n1**

Oc1nccc(Cc2ccccc2)[nH+]1: N, 939
Oc1nc(Cc2ccccc2)cc[nH+]1: N, 928
[OH2+]c1nccc(Cc2ccccc2)n1: O, 751

**CC(C)(C)CNC(=O)OCS(C)(=O)=O**

CC(C)(C)CNC(=[OH+])OCS(C)(=O)=O: O, 883